Computed bond dissociation enthalpies (gas phase, 298.15 K, machine-learned potential, ±0.5 kcal/mol)

COC(=O)c1cnnc2cnccc12:

bond,radicals formed,bond dissociation enthalpy (kcal/mol)
C-H,COC(=O)c1cnnc2cnc[c]c12 + [H] (hydrogen atom),113.9
C-H,COC(=O)c1[c]nnc2cnccc12 + [H] (hydrogen atom),111.2
C-H,COC(=O)c1cnnc2cn[c]cc12 + [H] (hydrogen atom),109.3
C-H,COC(=O)c1cnnc2[c]nccc12 + [H] (hydrogen atom),108.3
C-C,CO[C]=O + [c]1cnnc2cnccc12,103.9
C-O,C[O] (methoxy radical) + O=[C]c1cnnc2cnccc12,101.1
C-H,[CH2]OC(=O)c1cnnc2cnccc12 + [H] (hydrogen atom),99.7
C-O,[CH3] (methyl radical) + [O]C(=O)c1cnnc2cnccc12,89.7

COC(=O)NC(N)=O:

bond,radicals formed,bond dissociation enthalpy (kcal/mol)
N-H,COC(=O)[N]C(N)=O + [H] (hydrogen atom),117.5
N-H,COC(=O)NC([NH])=O + [H] (hydrogen atom),116.1
C-N,CO[C]=O + [NH]C(N)=O,107.9
C-N,COC([NH])=O + N[C]=O,104.9
C-N,COC(=O)N[C]=O + [NH2] (amino radical),104.7
C-O,C[O] (methoxy radical) + NC(=O)N[C]=O,101.6
C-H,[CH2]OC(=O)NC(N)=O + [H] (hydrogen atom),100.0
C-O,[CH3] (methyl radical) + NC(=O)NC([O])=O,91.2

Nc1cc(CO)n[nH]1:

bond,radicals formed,bond dissociation enthalpy (kcal/mol)
C-H,Nc1[c]c(CO)n[nH]1 + [H] (hydrogen atom),120.9
C-N,[NH2] (amino radical) + OCc1c[c][nH]n1,109.0
O-H,Nc1cc(C[O])n[nH]1 + [H] (hydrogen atom),106.1
C-C,Nc1c[c]n[nH]1 + [CH2]O,105.0
N-H,NC1=CC(CO)=N[N]1 + [H] (hydrogen atom),90.1
N-H,[NH]c1cc(CO)n[nH]1 + [H] (hydrogen atom),85.0
C-O,[CH2]c1cc(N)[nH]n1 + [OH] (hydroxyl radical),83.8
C-H,Nc1cc([CH]O)n[nH]1 + [H] (hydrogen atom),83.2

COC(=O)c1coc(N)n1:

bond,radicals formed,bond dissociation enthalpy (kcal/mol)
C-H,COC(=O)c1[c]oc(N)n1 + [H] (hydrogen atom),122.9
C-N,COC(=O)c1co[c]n1 + [NH2] (amino radical),116.0
C-C,CO[C]=O + Nc1n[c]co1,112.2
C-O,C[O] (methoxy radical) + Nc1nc([C]=O)co1,100.0
C-H,[CH2]OC(=O)c1coc(N)n1 + [H] (hydrogen atom),99.1
N-H,COC(=O)c1coc([NH])n1 + [H] (hydrogen atom),90.2
C-O,[CH3] (methyl radical) + Nc1nc(C([O])=O)co1,88.1

CCc1cc(CN)cc(N)n1:

bond,radicals formed,bond dissociation enthalpy (kcal/mol)
C-H,CCc1[c]c(CN)cc(N)n1 + [H] (hydrogen atom),114.0
C-H,CCc1cc(CN)[c]c(N)n1 + [H] (hydrogen atom),113.4
C-N,CCc1cc(CN)c[c]n1 + [NH2] (amino radical),104.7
C-H,[CH2]Cc1cc(CN)cc(N)n1 + [H] (hydrogen atom),102.1
N-H,CCc1cc(C[NH])cc(N)n1 + [H] (hydrogen atom),100.8
C-C,[CH2]C (ethyl radical) + NCc1c[c]nc(N)c1,99.1
C-C,CCc1c[c]cc(N)n1 + [CH2]N,95.2
N-H,CCc1cc(CN)cc([NH])n1 + [H] (hydrogen atom),94.6
C-H,C[CH]c1cc(CN)cc(N)n1 + [H] (hydrogen atom),87.4
C-H,CCc1cc([CH]N)cc(N)n1 + [H] (hydrogen atom),80.0
C-C,[CH3] (methyl radical) + [CH2]c1cc(CN)cc(N)n1,78.6
C-N,[CH2]c1cc(N)nc(CC)c1 + [NH2] (amino radical),74.6